## Enthalpies of homolysis, computed (isolated molecules, 298.15 K, from a machine-learned potential, ±2 kJ/mol)

### N#CCC1CCC(S)C1

{"bond": "C-C", "radicals_formed": "[C]#N + [CH2]C1CCC(S)C1", "enthalpy_of_homolysis_kj_per_mol": 510.1}
{"bond": "C-H", "radicals_formed": "N#CCC1[CH]CC(S)C1 + [H]", "enthalpy_of_homolysis_kj_per_mol": 407.4}
{"bond": "C-H", "radicals_formed": "N#CCC1[CH]C(S)CC1 + [H]", "enthalpy_of_homolysis_kj_per_mol": 404.8}
{"bond": "C-H", "radicals_formed": "N#CC[C]1CCC(S)C1 + [H]", "enthalpy_of_homolysis_kj_per_mol": 403.5}
{"bond": "C-H", "radicals_formed": "N#CCC1C[CH]C(S)C1 + [H]", "enthalpy_of_homolysis_kj_per_mol": 401.9}
{"bond": "C-H", "radicals_formed": "N#C[CH]C1CCC(S)C1 + [H]", "enthalpy_of_homolysis_kj_per_mol": 392.6}
{"bond": "C-H", "radicals_formed": "N#CCC1CC[C](S)C1 + [H]", "enthalpy_of_homolysis_kj_per_mol": 382.3}
{"bond": "S-H", "radicals_formed": "N#CCC1CCC([S])C1 + [H]", "enthalpy_of_homolysis_kj_per_mol": 365.9}
{"bond": "C-C", "radicals_formed": "[CH2]C#N + SC1C[CH]CC1", "enthalpy_of_homolysis_kj_per_mol": 338.0}
{"bond": "C-S", "radicals_formed": "N#CCC1C[CH]CC1 + [SH]", "enthalpy_of_homolysis_kj_per_mol": 301.0}

### N#CCC1CCCC1

{"bond": "C-C", "radicals_formed": "[C]#N + [CH2]C1CCCC1", "enthalpy_of_homolysis_kj_per_mol": 508.9}
{"bond": "C-H", "radicals_formed": "N#CCC1[CH]CCC1 + [H]", "enthalpy_of_homolysis_kj_per_mol": 404.3}
{"bond": "C-H", "radicals_formed": "N#CCC1C[CH]CC1 + [H]", "enthalpy_of_homolysis_kj_per_mol": 403.1}
{"bond": "C-H", "radicals_formed": "N#CC[C]1CCCC1 + [H]", "enthalpy_of_homolysis_kj_per_mol": 402.0}
{"bond": "C-H", "radicals_formed": "N#C[CH]C1CCCC1 + [H]", "enthalpy_of_homolysis_kj_per_mol": 388.4}
{"bond": "C-C", "radicals_formed": "[CH2]C#N + [CH]1CCCC1", "enthalpy_of_homolysis_kj_per_mol": 336.9}

### NC(=O)C1CCC(N)C1

{"bond": "N-H", "radicals_formed": "[NH]C(=O)C1CCC(N)C1 + [H]", "enthalpy_of_homolysis_kj_per_mol": 479.2}
{"bond": "N-H", "radicals_formed": "[NH]C1CCC(C(N)=O)C1 + [H]", "enthalpy_of_homolysis_kj_per_mol": 422.6}
{"bond": "C-N", "radicals_formed": "[NH2] + NC1CCC([C]=O)C1", "enthalpy_of_homolysis_kj_per_mol": 418.9}
{"bond": "C-H", "radicals_formed": "NC(=O)C1[CH]C(N)CC1 + [H]", "enthalpy_of_homolysis_kj_per_mol": 412.3}
{"bond": "C-H", "radicals_formed": "NC(=O)C1C[CH]C(N)C1 + [H]", "enthalpy_of_homolysis_kj_per_mol": 411.9}
{"bond": "C-H", "radicals_formed": "NC(=O)C1[CH]CC(N)C1 + [H]", "enthalpy_of_homolysis_kj_per_mol": 406.2}
{"bond": "C-H", "radicals_formed": "N[C]1CCC(C(N)=O)C1 + [H]", "enthalpy_of_homolysis_kj_per_mol": 393.4}
{"bond": "C-H", "radicals_formed": "NC(=O)[C]1CCC(N)C1 + [H]", "enthalpy_of_homolysis_kj_per_mol": 383.1}
{"bond": "C-N", "radicals_formed": "NC(=O)C1C[CH]CC1 + [NH2]", "enthalpy_of_homolysis_kj_per_mol": 364.6}
{"bond": "C-C", "radicals_formed": "N[C]=O + NC1C[CH]CC1", "enthalpy_of_homolysis_kj_per_mol": 363.3}

### NC1CCC(C2CC2)C1

{"bond": "C-H", "radicals_formed": "NC1CCC(C2[CH]C2)C1 + [H]", "enthalpy_of_homolysis_kj_per_mol": 454.5}
{"bond": "C-H", "radicals_formed": "NC1CCC([C]2CC2)C1 + [H]", "enthalpy_of_homolysis_kj_per_mol": 443.4}
{"bond": "N-H", "radicals_formed": "[NH]C1CCC(C2CC2)C1 + [H]", "enthalpy_of_homolysis_kj_per_mol": 421.2}
{"bond": "C-H", "radicals_formed": "NC1[CH]C(C2CC2)CC1 + [H]", "enthalpy_of_homolysis_kj_per_mol": 409.2}
{"bond": "C-H", "radicals_formed": "NC1C[CH]C(C2CC2)C1 + [H]", "enthalpy_of_homolysis_kj_per_mol": 408.0}
{"bond": "C-H", "radicals_formed": "NC1[CH]CC(C2CC2)C1 + [H]", "enthalpy_of_homolysis_kj_per_mol": 405.9}
{"bond": "C-C", "radicals_formed": "NC1C[CH]CC1 + [CH]1CC1", "enthalpy_of_homolysis_kj_per_mol": 399.0}
{"bond": "C-H", "radicals_formed": "NC1CC[C](C2CC2)C1 + [H]", "enthalpy_of_homolysis_kj_per_mol": 391.3}
{"bond": "C-H", "radicals_formed": "N[C]1CCC(C2CC2)C1 + [H]", "enthalpy_of_homolysis_kj_per_mol": 381.2}
{"bond": "C-N", "radicals_formed": "[NH2] + [CH]1CCC(C2CC2)C1", "enthalpy_of_homolysis_kj_per_mol": 351.2}

### NC1CCC(Cl)C1

{"bond": "N-H", "radicals_formed": "[NH]C1CCC(Cl)C1 + [H]", "enthalpy_of_homolysis_kj_per_mol": 418.9}
{"bond": "C-H", "radicals_formed": "NC1[CH]C(Cl)CC1 + [H]", "enthalpy_of_homolysis_kj_per_mol": 410.3}
{"bond": "C-H", "radicals_formed": "NC1[CH]CC(Cl)C1 + [H]", "enthalpy_of_homolysis_kj_per_mol": 408.1}
{"bond": "C-H", "radicals_formed": "NC1C[CH]C(Cl)C1 + [H]", "enthalpy_of_homolysis_kj_per_mol": 401.6}
{"bond": "C-H", "radicals_formed": "NC1CC[C](Cl)C1 + [H]", "enthalpy_of_homolysis_kj_per_mol": 397.0}
{"bond": "C-H", "radicals_formed": "N[C]1CCC(Cl)C1 + [H]", "enthalpy_of_homolysis_kj_per_mol": 378.5}
{"bond": "C-N", "radicals_formed": "[NH2] + ClC1C[CH]CC1", "enthalpy_of_homolysis_kj_per_mol": 350.5}
{"bond": "C-Cl", "radicals_formed": "NC1C[CH]CC1 + [Cl]", "enthalpy_of_homolysis_kj_per_mol": 348.0}

### NCC1CCC(Br)C1

{"bond": "N-H", "radicals_formed": "[NH]CC1CCC(Br)C1 + [H]", "enthalpy_of_homolysis_kj_per_mol": 413.7}
{"bond": "C-H", "radicals_formed": "NCC1[CH]CC(Br)C1 + [H]", "enthalpy_of_homolysis_kj_per_mol": 404.8}
{"bond": "C-H", "radicals_formed": "NCC1CC[C](Br)C1 + [H]", "enthalpy_of_homolysis_kj_per_mol": 402.9}
{"bond": "C-H", "radicals_formed": "NC[C]1CCC(Br)C1 + [H]", "enthalpy_of_homolysis_kj_per_mol": 399.2}
{"bond": "C-H", "radicals_formed": "NCC1C[CH]C(Br)C1 + [H]", "enthalpy_of_homolysis_kj_per_mol": 393.3}
{"bond": "C-H", "radicals_formed": "NCC1[CH]C(Br)CC1 + [H]", "enthalpy_of_homolysis_kj_per_mol": 392.2}
{"bond": "C-H", "radicals_formed": "N[CH]C1CCC(Br)C1 + [H]", "enthalpy_of_homolysis_kj_per_mol": 383.7}
{"bond": "C-N", "radicals_formed": "[NH2] + [CH2]C1CCC(Br)C1", "enthalpy_of_homolysis_kj_per_mol": 360.4}
{"bond": "C-C", "radicals_formed": "[CH2]N + BrC1C[CH]CC1", "enthalpy_of_homolysis_kj_per_mol": 332.2}
{"bond": "C-Br", "radicals_formed": "NCC1C[CH]CC1 + [Br]", "enthalpy_of_homolysis_kj_per_mol": 290.6}

### NCC1CCC(CN)C1

{"bond": "N-H", "radicals_formed": "[NH]CC1CCC(CN)C1 + [H]", "enthalpy_of_homolysis_kj_per_mol": 417.1}
{"bond": "C-H", "radicals_formed": "NCC1[CH]C(CN)CC1 + [H]", "enthalpy_of_homolysis_kj_per_mol": 404.7}
{"bond": "C-H", "radicals_formed": "NCC1[CH]CC(CN)C1 + [H]", "enthalpy_of_homolysis_kj_per_mol": 404.2}
{"bond": "C-H", "radicals_formed": "NC[C]1CCC(CN)C1 + [H]", "enthalpy_of_homolysis_kj_per_mol": 399.8}
{"bond": "C-H", "radicals_formed": "N[CH]C1CCC(CN)C1 + [H]", "enthalpy_of_homolysis_kj_per_mol": 385.9}
{"bond": "C-N", "radicals_formed": "[NH2] + [CH2]C1CCC(CN)C1", "enthalpy_of_homolysis_kj_per_mol": 357.4}
{"bond": "C-C", "radicals_formed": "[CH2]N + NCC1C[CH]CC1", "enthalpy_of_homolysis_kj_per_mol": 329.8}

### NCC1CCC(F)C1

{"bond": "C-F", "radicals_formed": "NCC1C[CH]CC1 + [F]", "enthalpy_of_homolysis_kj_per_mol": 472.6}
{"bond": "N-H", "radicals_formed": "[NH]CC1CCC(F)C1 + [H]", "enthalpy_of_homolysis_kj_per_mol": 414.5}
{"bond": "C-H", "radicals_formed": "NCC1CC[C](F)C1 + [H]", "enthalpy_of_homolysis_kj_per_mol": 413.3}
{"bond": "C-H", "radicals_formed": "NCC1[CH]C(F)CC1 + [H]", "enthalpy_of_homolysis_kj_per_mol": 409.5}
{"bond": "C-H", "radicals_formed": "NCC1C[CH]C(F)C1 + [H]", "enthalpy_of_homolysis_kj_per_mol": 409.0}
{"bond": "C-H", "radicals_formed": "NCC1[CH]CC(F)C1 + [H]", "enthalpy_of_homolysis_kj_per_mol": 404.6}
{"bond": "C-H", "radicals_formed": "NC[C]1CCC(F)C1 + [H]", "enthalpy_of_homolysis_kj_per_mol": 400.5}
{"bond": "C-H", "radicals_formed": "N[CH]C1CCC(F)C1 + [H]", "enthalpy_of_homolysis_kj_per_mol": 383.7}
{"bond": "C-N", "radicals_formed": "[NH2] + [CH2]C1CCC(F)C1", "enthalpy_of_homolysis_kj_per_mol": 358.0}
{"bond": "C-C", "radicals_formed": "[CH2]N + FC1C[CH]CC1", "enthalpy_of_homolysis_kj_per_mol": 331.8}